Bond dissociation enthalpies (computed, isolated molecules, 298.15 K, ±0.5 kcal/mol)

C=Cc1cccc(OC)c1C=O

bond	radicals formed	bond dissociation enthalpy (kcal/mol)
C-O	C=Cc1cccc([O])c1C=O + methyl radical ([CH3])	64.7
C-H	C=Cc1cccc(OC)c1[C]=O + hydrogen atom ([H])	90.0
C-C	C=Cc1[c]c(OC)ccc1 + formyl radical ([CH]=O)	94.4
C-H	[CH2]Oc1cccc(C=C)c1C=O + hydrogen atom ([H])	98.0
C-O	C=Cc1ccc[c]c1C=O + methoxy radical (C[O])	100.5
C-H	C=[C]c1cccc(OC)c1C=O + hydrogen atom ([H])	101.3
C-H	[CH]=Cc1cccc(OC)c1C=O + hydrogen atom ([H])	110.8
C-H	C=Cc1c[c]cc(OC)c1C=O + hydrogen atom ([H])	112.3
C-H	C=Cc1cc[c]c(OC)c1C=O + hydrogen atom ([H])	112.7
C-H	C=Cc1[c]ccc(OC)c1C=O + hydrogen atom ([H])	113.3
C-C	vinyl radical ([CH]=C) + COc1ccc[c]c1C=O	114.8

C=Cc1cccc(OC)c1CN

bond	radicals formed	bond dissociation enthalpy (kcal/mol)
C-O	C=Cc1cccc([O])c1CN + methyl radical ([CH3])	63.2
C-N	[CH2]c1c(C=C)cccc1OC + amino radical ([NH2])	72.3
C-H	C=Cc1cccc(OC)c1[CH]N + hydrogen atom ([H])	80.3
C-C	C=Cc1[c]c(OC)ccc1 + [CH2]N	93.4
C-H	[CH2]Oc1cccc(C=C)c1CN + hydrogen atom ([H])	97.7
N-H	C=Cc1cccc(OC)c1C[NH] + hydrogen atom ([H])	99.8
C-O	C=Cc1ccc[c]c1CN + methoxy radical (C[O])	101.0
C-H	C=[C]c1cccc(OC)c1CN + hydrogen atom ([H])	101.8
C-H	[CH]=Cc1cccc(OC)c1CN + hydrogen atom ([H])	111.2
C-H	C=Cc1cc[c]c(OC)c1CN + hydrogen atom ([H])	112.4
C-H	C=Cc1c[c]cc(OC)c1CN + hydrogen atom ([H])	112.5
C-H	C=Cc1[c]ccc(OC)c1CN + hydrogen atom ([H])	112.9
C-C	vinyl radical ([CH]=C) + COc1ccc[c]c1CN	113.6